**Conformers (calculated, isolated molecules, atoms numbered as in the SMILES, hydrogens last, from a machine-learned potential, ±0.004 eV)**

CN(C)C/C(O)=C/[C@H]1CO1

| conformer | shape | ΔE (eV) |
| --- | --- | --- |
| 1 | C1-N2-C4-C5 -163°; N2-C4-C5-O6 41°; C4-C5-O6-H19 -17°; C5-C7-C8-C9 151°; hydrogen bond O6-H···N2 2.06 Å | 0.000 |
| 2 | C1-N2-C4-C5 -72°; N2-C4-C5-O6 -40°; C4-C5-O6-H19 14°; C5-C7-C8-C9 154°; hydrogen bond O6-H···N2 2.07 Å | 0.011 |
| 3 | C1-N2-C4-C5 -161°; N2-C4-C5-O6 -167°; C4-C5-O6-H19 -178°; C5-C7-C8-C9 -70°; hydrogen bond O6-H···O10 1.82 Å | 0.033 |
| 4 | C1-N2-C4-C5 56°; N2-C4-C5-O6 68°; C4-C5-O6-H19 179°; C5-C7-C8-C9 -67°; hydrogen bond O6-H···O10 1.81 Å | 0.078 |
| 5 | C1-N2-C4-C5 -73°; N2-C4-C5-O6 -40°; C4-C5-O6-H19 15°; C5-C7-C8-C9 50°; hydrogen bond O6-H···N2 2.05 Å | 0.080 |

CN(C)C/C(O)=C/[N+](=O)[O-]

| conformer | shape | ΔE (eV) |
| --- | --- | --- |
| 1 | C1-N2-C4-C5 -160°; N2-C4-C5-O6 -163°; C4-C5-O6-H19 -178°; C5-C7-N8-O9 180°; hydrogen bond O6-H···O10 1.69 Å | 0.000 |
| 2 | C1-N2-C4-C5 68°; N2-C4-C5-O6 -73°; C4-C5-O6-H19 178°; C5-C7-N8-O9 1°; hydrogen bond O6-H···O9 1.70 Å | 0.073 |
| 3 | C1-N2-C4-C5 -69°; N2-C4-C5-O6 -64°; C4-C5-O6-H19 -179°; C5-C7-N8-O9 180°; hydrogen bond O6-H···O10 1.72 Å | 0.078 |
| 4 | C1-N2-C4-C5 70°; N2-C4-C5-O6 -180°; C4-C5-O6-H19 -180°; C5-C7-N8-O9 0°; hydrogen bond O6-H···O9 1.69 Å | 0.155 |